Calculated reaction enthalpies from bond strengths (gas phase, 298.15 K, bond dissociation enthalpies in kJ/mol, from a machine-learned potential, ±2 kJ/mol)

ClC#Cn1ncnn1 + C → CC#CCl + c1nn[nH]n1
Broken: C-N in ClC#Cn1ncnn1 504.2, C-H in C 438.0
Formed: C-C in CC#CCl 525.0, N-H in c1nn[nH]n1 474.1
ΔH = 942.2 - 999.1 = -56.9 kJ/mol